A distorted molecule, calculated positions (Å), displacements from the relaxed shape (Å), forces (eV/Å, ±0.009) and work on the way back, half of force times distance (eV). Atoms in the order of the SMILES, hydrogens last

CP(C)/C=C/C=C\C1CC1

| atom | x (Å) | y (Å) | z (Å) | dx (Å) | dy (Å) | dz (Å) | Fx (eV/Å) | Fy (eV/Å) | Fz (eV/Å) | work (eV) |
| --- | --- | --- | --- | --- | --- | --- | --- | --- | --- | --- |
| C1 | -2.53 | -3.16 | -0.35 | 0.11 | -0.18 | -0.17 | 8.60 | 8.19 | 13.33 | 1.40 |
| P2 | -1.28 | -2.17 | -1.33 | 0.02 | 0.09 | -0.12 | -0.75 | -0.57 | 1.54 | 0.13 |
| C3 | -0.35 | -3.66 | -1.50 | -0.02 | 0.13 | 0.00 | 5.94 | 0.37 | 3.69 | 0.04 |
| C4 | -0.22 | -1.52 | -0.06 | 0.07 | 0.00 | -0.15 | 1.01 | -1.02 | 3.43 | 0.22 |
| C5 | 0.17 | -0.25 | 0.06 | 0.10 | -0.03 | -0.01 | -2.34 | -0.40 | -3.15 | 0.10 |
| C6 | 0.99 | 0.32 | 0.95 | 0.12 | -0.10 | -0.15 | 2.77 | 4.60 | 6.80 | 0.57 |
| C7 | 1.16 | 1.79 | 1.07 | -0.05 | 0.07 | -0.06 | 2.06 | -13.02 | 5.83 | 0.68 |
| C8 | 0.89 | 2.63 | 0.22 | 0.05 | -0.12 | 0.06 | -5.15 | 11.88 | -11.68 | 1.19 |
| C9 | 1.85 | 3.91 | -0.15 | 0.01 | 0.06 | -0.01 | -4.26 | -0.86 | 0.02 | 0.05 |
| C10 | 0.51 | 4.29 | 0.72 | -0.10 | 0.13 | 0.06 | 18.28 | -11.77 | 6.61 | 1.48 |
| H11 | -2.24 | -3.62 | 0.70 | -0.01 | -0.06 | 0.04 | 0.31 | -0.59 | -2.89 | 0.04 |
| H12 | -3.14 | -2.41 | 0.38 | 0.13 | -0.22 | 0.17 | 0.77 | -0.41 | -2.10 | 0.08 |
| H13 | -3.15 | -3.44 | -0.88 | 0.10 | 0.20 | -0.09 | -10.33 | -5.99 | -8.59 | 0.73 |
| H14 | -0.04 | -4.28 | -0.44 | 0.08 | 0.04 | 0.13 | -1.10 | 1.87 | -3.03 | 0.20 |
| H15 | -0.77 | -4.25 | -2.15 | 0.12 | 0.20 | 0.01 | -2.91 | -3.81 | -3.14 | 0.57 |
| H16 | 0.61 | -3.47 | -2.06 | 0.00 | 0.07 | -0.06 | -0.45 | 0.11 | 0.89 | 0.02 |
| H17 | 0.20 | -2.05 | 0.91 | 0.17 | 0.09 | -0.02 | -1.03 | -0.24 | -2.16 | 0.08 |
| H18 | -0.25 | 0.43 | -0.65 | 0.01 | 0.05 | 0.12 | -0.03 | 0.50 | -0.69 | 0.03 |
| H19 | 1.33 | -0.16 | 2.04 | 0.12 | 0.07 | 0.14 | -0.81 | 0.53 | -3.31 | 0.26 |
| H20 | 1.82 | 1.95 | 1.83 | 0.00 | -0.11 | -0.14 | 1.55 | 1.05 | 2.31 | 0.22 |
| H21 | 0.14 | 2.38 | -0.66 | -0.09 | -0.06 | 0.01 | 1.79 | 0.44 | 1.88 | 0.08 |
| H22 | 1.93 | 4.25 | -1.21 | 0.03 | 0.05 | -0.05 | -0.43 | -0.56 | 1.04 | 0.05 |
| H23 | 2.78 | 3.72 | 0.29 | -0.01 | -0.08 | -0.09 | 1.07 | 0.51 | 1.00 | 0.07 |
| H24 | 0.85 | 4.22 | 1.76 | 0.12 | -0.10 | 0.04 | -1.05 | 0.88 | -0.39 | 0.11 |
| H25 | -0.13 | 4.69 | 0.36 | 0.04 | -0.04 | 0.17 | -13.54 | 8.31 | -7.21 | 1.05 |

Sum of the work: 9.46 eV. Energy above the relaxed shape: 9.12 eV